## Calculated conformers (gas phase, atoms numbered as in the SMILES, hydrogens last, ±0.1 kcal/mol)

### CCc1cccc(C(=O)COC)c1

conformer: shape | ΔE (kcal/mol)
1: C1-C2-C3-C4 -88°; C6-C7-C8-O9 -9°; C7-C8-C10-O11 -48°; C8-C10-O11-C12 -65° | 0.00
2: C1-C2-C3-C4 -86°; C6-C7-C8-O9 -170°; C7-C8-C10-O11 49°; C8-C10-O11-C12 65° | 0.01
3: C1-C2-C3-C4 -91°; C6-C7-C8-O9 171°; C7-C8-C10-O11 -48°; C8-C10-O11-C12 -66° | 0.02
4: C1-C2-C3-C4 95°; C6-C7-C8-O9 -9°; C7-C8-C10-O11 -48°; C8-C10-O11-C12 -66° | 0.07
5: C1-C2-C3-C4 -90°; C6-C7-C8-O9 179°; C7-C8-C10-O11 178°; C8-C10-O11-C12 75° | 0.39

### CCc1cccc(C(=O)CS(C)(=O)=O)c1

1: C1-C2-C3-C4 95°; C6-C7-C8-O9 -15°; C7-C8-C10-S11 95°; C8-C10-S11-C12 60° | 0.00
2: C1-C2-C3-C4 86°; C6-C7-C8-O9 15°; C7-C8-C10-S11 -97°; C8-C10-S11-C12 -64° | 0.26
3: C1-C2-C3-C4 -93°; C6-C7-C8-O9 -15°; C7-C8-C10-S11 96°; C8-C10-S11-C12 60° | 0.26
4: C1-C2-C3-C4 -88°; C6-C7-C8-O9 -164°; C7-C8-C10-S11 -97°; C8-C10-S11-C12 -63° | 0.30
5: C1-C2-C3-C4 -95°; C6-C7-C8-O9 -167°; C7-C8-C10-S11 -97°; C8-C10-S11-C12 -66° | 0.35